Conformers (computed, isolated molecules, atoms numbered as in the SMILES, hydrogens last, from a machine-learned potential, ±0.4 kJ/mol)

CS(=O)(=O)[C@]12C[C@H]1[C@@H](N)CCOC[C@H]2CCO:

| conformer | shape | ΔE (kJ/mol) |
| --- | --- | --- |
| 1 | C1-S2-C5-C6 152°; C7-C8-N9-H25 -59°; C13-C14-C15-C16 -163°; C14-C15-C16-O17 58°; C15-C16-O17-H38 -88°; hydrogen bond N9-H···O12 2.14 Å; hydrogen bond O17-H···O4 2.00 Å | 0.00 |
| 2 | C1-S2-C5-C6 150°; C7-C8-N9-H25 -59°; C13-C14-C15-C16 -50°; C14-C15-C16-O17 86°; C15-C16-O17-H38 -31°; hydrogen bond N9-H···O12 2.18 Å; hydrogen bond O17-H···O12 1.92 Å | 13.40 |
| 3 | C1-S2-C5-C6 153°; C7-C8-N9-H25 -58°; C13-C14-C15-C16 -51°; C14-C15-C16-O17 -54°; C15-C16-O17-H38 -176°; hydrogen bond N9-H···O12 2.15 Å | 15.47 |
| 4 | C1-S2-C5-C6 -77°; C7-C8-N9-H25 89°; C13-C14-C15-C16 -73°; C14-C15-C16-O17 67°; C15-C16-O17-H38 175°; hydrogen bond N9-H···O12 2.06 Å | 22.22 |

C1CC[C@H]2CSC[C@H]2CC1:

| conformer | shape | ΔE (kJ/mol) |
| --- | --- | --- |
| 1 | differs in other angles | 0.00 |
| 2 | differs in other angles | 4.48 |
| 3 | differs in other angles | 11.17 |

CS[C@H](OC#N)[C@](O)(Nc1ncno1)c1c[nH]cc1C=O:

| conformer | shape | ΔE (kJ/mol) |
| --- | --- | --- |
| 1 | C1-S2-C3-O4 -69°; S2-C3-O4-C5 -31°; S2-C3-C7-O8 -65°; C3-C7-O8-H26 -165°; C3-C7-N9-C10 165°; hydrogen bond O8-H···N11 1.88 Å; hydrogen bond N9-H···O21 1.90 Å | 0.00 |
| 2 | C1-S2-C3-O4 -79°; S2-C3-O4-C5 143°; S2-C3-C7-O8 46°; C3-C7-O8-H26 83°; C3-C7-N9-C10 172°; hydrogen bond O8-H···O21 1.71 Å | 7.54 |
| 3 | C1-S2-C3-O4 -75°; S2-C3-O4-C5 -48°; S2-C3-C7-O8 51°; C3-C7-O8-H26 175°; C3-C7-N9-C10 -57°; hydrogen bond O8-H···O21 1.73 Å | 15.82 |
| 4 | C1-S2-C3-O4 88°; S2-C3-O4-C5 -44°; S2-C3-C7-O8 -32°; C3-C7-O8-H26 -162°; C3-C7-N9-C10 166°; hydrogen bond O8-H···N11 1.87 Å; hydrogen bond N9-H···O21 1.86 Å | 16.56 |
| 5 | C1-S2-C3-O4 86°; S2-C3-O4-C5 -42°; S2-C3-C7-O8 72°; C3-C7-O8-H26 -178°; C3-C7-N9-C10 -175°; hydrogen bond N9-H···O21 2.12 Å | 17.25 |

CS[C@H](OC#N)[C@@](O)(Nc1ncno1)c1c[nH]cc1C=O:

| conformer | shape | ΔE (kJ/mol) |
| --- | --- | --- |
| 1 | C1-S2-C3-O4 -78°; S2-C3-O4-C5 -36°; S2-C3-C7-O8 -173°; C3-C7-O8-H26 -78°; C3-C7-N9-C10 -54°; hydrogen bond O8-H···O21 1.73 Å | 0.00 |
| 2 | C1-S2-C3-O4 83°; S2-C3-O4-C5 -43°; S2-C3-C7-O8 71°; C3-C7-O8-H26 160°; C3-C7-N9-C10 -167°; hydrogen bond O8-H···N11 1.88 Å; hydrogen bond N9-H···O21 2.04 Å | 1.87 |
| 3 | C1-S2-C3-O4 -57°; S2-C3-O4-C5 147°; S2-C3-C7-O8 -57°; C3-C7-O8-H26 -69°; C3-C7-N9-C10 -171°; hydrogen bond O8-H···O21 1.78 Å | 6.36 |
| 4 | C1-S2-C3-O4 -70°; S2-C3-O4-C5 -64°; S2-C3-C7-O8 -76°; C3-C7-O8-H26 171°; C3-C7-N9-C10 -164°; hydrogen bond O8-H···N11 1.97 Å | 10.56 |
| 5 | C1-S2-C3-O4 -69°; S2-C3-O4-C5 -41°; S2-C3-C7-O8 62°; C3-C7-O8-H26 -83°; C3-C7-N9-C10 37°; hydrogen bond O8-H···O21 1.69 Å | 11.67 |

C=C[C@H]1CO[C@H](Br)C1:

| conformer | shape | ΔE (kJ/mol) |
| --- | --- | --- |
| 1 | C1-C2-C3-C4 123° | 0.00 |
| 2 | C1-C2-C3-C4 -125° | 5.00 |
| 3 | C1-C2-C3-C4 9° | 6.11 |

C=C[C@H]1CO[C@@H](Br)C1:

| conformer | shape | ΔE (kJ/mol) |
| --- | --- | --- |
| 1 | C1-C2-C3-C4 117° | 0.00 |
| 2 | C1-C2-C3-C4 -124° | 8.19 |
| 3 | C1-C2-C3-C4 6° | 8.60 |
| 4 | C1-C2-C3-C4 6° | 8.64 |